Bond dissociation enthalpy by substituent (computed, gas phase, 298.15 K, ±1.9 kJ/mol)

substituent: molecule; product; bond dissociation enthalpy (kJ/mol)
trifluoromethoxy: C=CCC(Cl)COC(F)(F)F; C=CC[CH]COC(F)(F)F + [Cl]; 354
2-furyl: C=CCC(Cl)Cc1ccco1; C=CC[CH]Cc1ccco1 + [Cl]; 357
H: C=CCC(C)Cl; C=CC[CH]C + [Cl]; 358
hydroxymethyl: C=CCC(Cl)CCO; C=CC[CH]CCO + [Cl]; 361
chloromethyl: C=CCC(Cl)CCCl; C=CC[CH]CCCl + [Cl]; 361